## Conformers of NN[C@@]1(F)CC[C@@H]2[C@@H](C[C@@H]2N)C1, computed (isolated molecules, atoms numbered as in the SMILES, hydrogens last, machine-learned potential, ±0.4 kJ/mol)

conformer	shape	ΔE (kJ/mol)
1	H13-N1-N2-C3 -87°; N1-N2-C3-F4 -54°; C9-C10-N11-H25 -178°	0.00
2	H13-N1-N2-C3 79°; N1-N2-C3-F4 -61°; C9-C10-N11-H25 -42°	3.46
3	H13-N1-N2-C3 87°; N1-N2-C3-F4 54°; C9-C10-N11-H25 70°	8.06
4	H13-N1-N2-C3 33°; N1-N2-C3-F4 -57°; C9-C10-N11-H25 -42°	9.56
5	H13-N1-N2-C3 -30°; N1-N2-C3-F4 49°; C9-C10-N11-H25 -179°	11.85